Electron affinities of radicals (calculated, isolated molecules, 298.15 K, ±0.5 kcal/mol)

| radical | anion | electron affinity (kcal/mol) |
| --- | --- | --- |
| COC(=O)[CH]NC(=O)OCO | COC(=O)[CH-]NC(=O)OCO | 40.8 |
| COC(=O)C[N]C(=O)OCO | COC(=O)C[N-]C(=O)OCO | 74.3 |